Calculated proton affinities (isolated molecules, 298.15 K, machine-learned potential, ±1.8 kJ/mol)

C=CCCOC:

ion formed: atom | proton affinity (kJ/mol)
- C=CCC[OH+]C: O | 835.6

C=CCCSC:

- C=CCC[SH+]C: S | 859.2